Conformers, computed (gas phase, atoms numbered as in the SMILES, hydrogens last, from a machine-learned potential, ±0.1 kcal/mol)

CC(=O)N/C=C/C=C\C=C/C(=O)O

conformer: shape | ΔE (kcal/mol)
- 1: C1-C2-N4-C5 -178°; C2-N4-C5-C6 180°; C5-C6-C7-C8 180°; C7-C8-C9-C10 180°; C9-C10-C11-O12 0° | 0.00
- 2: C1-C2-N4-C5 -177°; C2-N4-C5-C6 -1°; C5-C6-C7-C8 179°; C7-C8-C9-C10 -179°; C9-C10-C11-O12 0° | 1.30
- 3: C1-C2-N4-C5 -178°; C2-N4-C5-C6 180°; C5-C6-C7-C8 -180°; C7-C8-C9-C10 180°; C9-C10-C11-O12 -180° | 1.33
- 4: C1-C2-N4-C5 0°; C2-N4-C5-C6 180°; C5-C6-C7-C8 -180°; C7-C8-C9-C10 -180°; C9-C10-C11-O12 180° | 2.68
- 5: C1-C2-N4-C5 178°; C2-N4-C5-C6 1°; C5-C6-C7-C8 -179°; C7-C8-C9-C10 180°; C9-C10-C11-O12 179° | 2.75

CC(=O)N/C=C/C=C\C=C\C(=O)O

- 1: C1-C2-N4-C5 179°; C2-N4-C5-C6 -180°; C5-C6-C7-C8 -180°; C7-C8-C9-C10 -180°; C9-C10-C11-O12 0° | 0.00
- 2: C1-C2-N4-C5 -179°; C2-N4-C5-C6 180°; C5-C6-C7-C8 180°; C7-C8-C9-C10 180°; C9-C10-C11-O12 180° | 0.62
- 3: C1-C2-N4-C5 0°; C2-N4-C5-C6 180°; C5-C6-C7-C8 180°; C7-C8-C9-C10 180°; C9-C10-C11-O12 180° | 2.08
- 4: C1-C2-N4-C5 -179°; C2-N4-C5-C6 -180°; C5-C6-C7-C8 177°; C7-C8-C9-C10 -35°; C9-C10-C11-O12 -1° | 3.61
- 5: C1-C2-N4-C5 178°; C2-N4-C5-C6 180°; C5-C6-C7-C8 -177°; C7-C8-C9-C10 35°; C9-C10-C11-O12 180° | 3.80